# Proton affinities, calculated (isolated molecules, 298.15 K, machine-learned potential, ±0.5 kcal/mol)

## CCc1cccc(C=O)c1

ion formed: atom, proton affinity (kcal/mol)
- CCc1cccc(C=[OH+])c1: O, 202.5

## CCc1cccc(N)c1

- CCc1cccc([NH3+])c1: N, 212.5

## CCc1cccc(O)c1

- CCc1cccc([OH2+])c1: O, 180.3